# Bond strengths, calculated (gas phase, 298.15 K, some bonds left out, from a machine-learned potential, ±2 kJ/mol)

## CC1CCCC(Cc2ccccc2)C1

bond	radicals formed	bond dissociation enthalpy (kJ/mol)
C-C	methyl radical, [CH3] + [CH]1CCCC(Cc2ccccc2)C1	374
C-C	CC1C[CH]CCC1 + benzyl radical, [CH2]c1ccccc1	324
C-C	[CH2]C1CCCC(C)C1 + phenyl radical, [c]1ccccc1	434
C-H	[CH2]C1CCCC(Cc2ccccc2)C1 + hydrogen atom, [H]	426
C-H	C[C]1CCCC(Cc2ccccc2)C1 + hydrogen atom, [H]	407
C-H	CC1[CH]CCC(Cc2ccccc2)C1 + hydrogen atom, [H]	415
C-H	CC1C[CH]CC(Cc2ccccc2)C1 + hydrogen atom, [H]	414
C-H	CC1CC[CH]C(Cc2ccccc2)C1 + hydrogen atom, [H]	415
C-H	CC1CCC[C](Cc2ccccc2)C1 + hydrogen atom, [H]	407
C-H	CC1CCCC([CH]c2ccccc2)C1 + hydrogen atom, [H]	382
C-H	CC1CCCC(Cc2[c]cccc2)C1 + hydrogen atom, [H]	470
C-H	CC1CCCC(Cc2c[c]ccc2)C1 + hydrogen atom, [H]	470
C-H	CC1CCCC(Cc2cc[c]cc2)C1 + hydrogen atom, [H]	472
C-H	CC1[CH]C(Cc2ccccc2)CCC1 + hydrogen atom, [H]	416

## C#CN1CC(NC(C)=O)CC1=O

bond	radicals formed	bond dissociation enthalpy (kJ/mol)
C-N	[C]#C + CC(=O)NC1C[N]C(=O)C1	519
C-N	C#CN1C[CH]CC1=O + CC([NH])=O	395
C-N	C#CN1CC([NH])CC1=O + acetyl radical, C[C]=O	406
C-C	C#CN1CC(N[C]=O)CC1=O + methyl radical, [CH3]	374
C-H	[C]#CN1CC(NC(C)=O)CC1=O + hydrogen atom, [H]	517
C-H	C#CN1[CH]C(NC(C)=O)CC1=O + hydrogen atom, [H]	401
C-H	C#CN1C[C](NC(C)=O)CC1=O + hydrogen atom, [H]	392
N-H	C#CN1CC([N]C(C)=O)CC1=O + hydrogen atom, [H]	452
C-H	C#CN1CC(NC([CH2])=O)CC1=O + hydrogen atom, [H]	412
C-H	C#CN1CC(NC(C)=O)[CH]C1=O + hydrogen atom, [H]	403

## CN(C)COC(=O)C(N)N(C)C

bond	radicals formed	bond dissociation enthalpy (kJ/mol)
C-N	methyl radical, [CH3] + C[N]COC(=O)C(N)N(C)C	345
C-N	C[N]C + [CH2]OC(=O)C(N)N(C)C	352
C-O	CN(C)C[O] + CN(C)C(N)[C]=O	416
C-C	CN(C)CO[C]=O + CN(C)[CH]N	347
C-N	CN(C)[CH]C(=O)OCN(C)C + amino radical, [NH2]	300
C-N	CN(C)COC(=O)[CH]N + C[N]C	262
C-N	C[N]C(N)C(=O)OCN(C)C + methyl radical, [CH3]	334
C-H	[CH2]N(C)COC(=O)C(N)N(C)C + hydrogen atom, [H]	396
C-H	CN(C)[CH]OC(=O)C(N)N(C)C + hydrogen atom, [H]	403
C-H	CN(C)COC(=O)[C](N)N(C)C + hydrogen atom, [H]	346
N-H	CN(C)COC(=O)C([NH])N(C)C + hydrogen atom, [H]	437
C-H	[CH2]N(C)C(N)C(=O)OCN(C)C + hydrogen atom, [H]	392

## CCNC(=O)C(N)[N+](=O)[O-]

bond	radicals formed	bond dissociation enthalpy (kJ/mol)
C-C	methyl radical, [CH3] + [CH2]NC(=O)C(N)[N+](=O)[O-]	351
C-N	ethyl radical, [CH2]C + [NH]C(=O)C(N)[N+](=O)[O-]	415
C-N	CC[NH] + NC([C]=O)[N+](=O)[O-]	427
C-C	CCN[C]=O + N[CH][N+](=O)[O-]	299
C-N	CCNC(=O)[CH][N+](=O)[O-] + amino radical, [NH2]	364
C-H	[CH2]CNC(=O)C(N)[N+](=O)[O-] + hydrogen atom, [H]	427
C-H	C[CH]NC(=O)C(N)[N+](=O)[O-] + hydrogen atom, [H]	388
N-H	CC[N]C(=O)C(N)[N+](=O)[O-] + hydrogen atom, [H]	455
C-H	CCNC(=O)[C](N)[N+](=O)[O-] + hydrogen atom, [H]	315
N-H	CCNC(=O)C([NH])[N+](=O)[O-] + hydrogen atom, [H]	436
C-N	CCNC(=O)[CH]N + O=[N+][O-]	210

## COCC(O)CS(C)(=O)=O

bond	radicals formed	bond dissociation enthalpy (kJ/mol)
C-O	methyl radical, [CH3] + CS(=O)(=O)CC(O)C[O]	352
C-O	methoxy radical, C[O] + [CH2]C(O)CS(C)(=O)=O	367
C-C	[CH2]OC + CS(=O)(=O)C[CH]O	342
C-O	COC[CH]CS(C)(=O)=O + hydroxyl radical, [OH]	405
C-C	COC[CH]O + [CH2]S(C)(=O)=O	381
C-S	[CH2]C(O)COC + C[S](=O)=O	309
C-S	COCC(O)C[S](=O)=O + methyl radical, [CH3]	304
C-H	[CH2]OCC(O)CS(C)(=O)=O + hydrogen atom, [H]	408
C-H	CO[CH]C(O)CS(C)(=O)=O + hydrogen atom, [H]	405
C-H	COC[C](O)CS(C)(=O)=O + hydrogen atom, [H]	386
O-H	COCC([O])CS(C)(=O)=O + hydrogen atom, [H]	455
C-H	COCC(O)[CH]S(C)(=O)=O + hydrogen atom, [H]	429
C-H	[CH2]S(=O)(=O)CC(O)COC + hydrogen atom, [H]	437

## C=Cc1cnc(S(C)(=O)=O)nc1

bond	radicals formed	bond dissociation enthalpy (kJ/mol)
C-C	vinyl radical, [CH]=C + CS(=O)(=O)c1nc[c]cn1	494
C-S	C=Cc1cn[c]nc1 + C[S](=O)=O	310
C-S	C=Cc1cnc([S](=O)=O)nc1 + methyl radical, [CH3]	307
C-H	[CH]=Cc1cnc(S(C)(=O)=O)nc1 + hydrogen atom, [H]	465
C-H	C=[C]c1cnc(S(C)(=O)=O)nc1 + hydrogen atom, [H]	432
C-H	C=Cc1[c]nc(S(C)(=O)=O)nc1 + hydrogen atom, [H]	445
C-H	[CH2]S(=O)(=O)c1ncc(C=C)cn1 + hydrogen atom, [H]	439

## O=C(O)COC(=O)O

bond	radicals formed	bond dissociation enthalpy (kJ/mol)
C-O	O=[C]COC(=O)O + hydroxyl radical, [OH]	458
C-C	O=[C]O + [CH2]OC(=O)O	376
C-O	[CH2]C(=O)O + [O]C(=O)O	347
C-O	[O]CC(=O)O + O=[C]O	427
C-O	O=[C]OCC(=O)O + hydroxyl radical, [OH]	473
O-H	[O]C(=O)COC(=O)O + hydrogen atom, [H]	468
C-H	O=C(O)[CH]OC(=O)O + hydrogen atom, [H]	392
O-H	[O]C(=O)OCC(=O)O + hydrogen atom, [H]	466

## CC(=O)C1NC(=O)C1C(N)=O

bond	radicals formed	bond dissociation enthalpy (kJ/mol)
C-C	methyl radical, [CH3] + NC(=O)C1C(=O)NC1[C]=O	366
C-C	acetyl radical, C[C]=O + NC(=O)C1[CH]NC1=O	351
C-C	CC(=O)C1[CH]C(=O)N1 + N[C]=O	378
C-N	CC(=O)C1NC(=O)C1[C]=O + amino radical, [NH2]	435
C-H	[CH2]C(=O)C1NC(=O)C1C(N)=O + hydrogen atom, [H]	401
C-H	CC(=O)[C]1NC(=O)C1C(N)=O + hydrogen atom, [H]	366
N-H	CC(=O)C1[N]C(=O)C1C(N)=O + hydrogen atom, [H]	456
C-H	CC(=O)C1NC(=O)[C]1C(N)=O + hydrogen atom, [H]	398
N-H	CC(=O)C1NC(=O)C1C([NH])=O + hydrogen atom, [H]	485